**Conformers (calculated, gas phase, atoms numbered as in the SMILES, hydrogens last, from a machine-learned potential, ±0.4 kJ/mol)**

**COC(=O)/N=C/C=C\[C@H]1CO1**

conformer	shape	ΔE (kJ/mol)
1	C1-O2-C3-O4 -1°; O2-C3-N5-C6 -160°; N5-C6-C7-C8 -178°; C7-C8-C9-C10 147°	0.00
2	C1-O2-C3-O4 -1°; O2-C3-N5-C6 -153°; N5-C6-C7-C8 -15°; C7-C8-C9-C10 137°	3.78
3	C1-O2-C3-O4 1°; O2-C3-N5-C6 141°; N5-C6-C7-C8 178°; C7-C8-C9-C10 -83°	4.38
4	C1-O2-C3-O4 1°; O2-C3-N5-C6 136°; N5-C6-C7-C8 177°; C7-C8-C9-C10 -83°	4.46

**COC(=O)/N=C\C=C/[C@H]1CO1**

conformer	shape	ΔE (kJ/mol)
1	C1-O2-C3-O4 -1°; O2-C3-N5-C6 99°; N5-C6-C7-C8 -173°; C7-C8-C9-C10 147°	0.00
2	C1-O2-C3-O4 -2°; O2-C3-N5-C6 101°; N5-C6-C7-C8 179°; C7-C8-C9-C10 -78°	2.54
3	C1-O2-C3-O4 1°; O2-C3-N5-C6 -101°; N5-C6-C7-C8 178°; C7-C8-C9-C10 -78°	2.76
4	C1-O2-C3-O4 1°; O2-C3-N5-C6 -102°; N5-C6-C7-C8 178°; C7-C8-C9-C10 73°	7.23